Calculated acidities (isolated molecules, 298.15 K, ±2 kJ/mol):

**C#CN1CCN(C)CC1**

ion formed,atom,deprotonation enthalpy (kJ/mol)
[C-]#CN1CCN(C)CC1,C,1594

**CC(=O)c1cscc1O**

ion formed,atom,deprotonation enthalpy (kJ/mol)
CC(=O)c1cscc1[O-],O,1444
[CH2-]C(=O)c1cscc1O,C,1460

**COc1cccn1CO**

ion formed,atom,deprotonation enthalpy (kJ/mol)
COc1cccn1C[O-],O,1514

**C=C(C#N)COC=CO**

ion formed,atom,deprotonation enthalpy (kJ/mol)
C=C(C#N)COC=C[O-],O,1441

**C=Cc1ccc(S)nc1**

ion formed,atom,deprotonation enthalpy (kJ/mol)
C=Cc1ccc([S-])nc1,S,1407

**C#CC=C(Br)C1CC1**

ion formed,atom,deprotonation enthalpy (kJ/mol)
[C-]#CC=C(Br)C1CC1,C,1536

**COC1COC(S)C1**

ion formed,atom,deprotonation enthalpy (kJ/mol)
COC1COC([S-])C1,S,1452